Heats of reaction (calculated, isolated molecules, 298.15 K, ±0.7 kcal/mol)

reaction	reaction enthalpy (kcal/mol)	ΔG (kcal/mol)	log10 K
CSC1CCN([N+](=O)[O-])C(=O)C1 + OO (hydrogen peroxide) = CS(=O)C1CCN([N+](=O)[O-])C(=O)C1 + O (water)	-51.7	-50.4	36.9
CSC1CCN([N+](=O)[O-])C(=O)C1 + ClCl (chlorine) = CSC1CC(=O)N([N+](=O)[O-])CC1Cl + Cl (hydrogen chloride)	-28.7	-28.1	20.6
CSC1CCN([N+](=O)[O-])C(=O)C1 + ClCl (chlorine) = O=C1CC(SCCl)CCN1[N+](=O)[O-] + Cl (hydrogen chloride)	-27.1	-26.0	19.0
CSC1CCNC(=O)C1 + OO (hydrogen peroxide) = CS(=O)C1CCNC(=O)C1 + O (water)	-52.4	-50.8	37.2
CSC1CCNC(=O)C1 + ClCl (chlorine) = O=C1CC(SCCl)CCN1 + Cl (hydrogen chloride)	-27.4	-26.5	19.4
CSC1CCNC(=O)C1 + ClCl (chlorine) = CSC1CC(=O)NCC1Cl + Cl (hydrogen chloride)	-28.4	-27.6	20.2